Calculated enthalpies of homolysis (gas phase, 298.15 K, some bonds left out, from a machine-learned potential, ±0.02 eV)

**COc1cccc(C(=O)OCN(C)C)c1**

| bond | radicals formed | enthalpy of homolysis (eV) |
| --- | --- | --- |
| C-H | COc1[c]ccc(C(=O)OCN(C)C)c1 + hydrogen atom ([H]) | 4.976 |
| C-H | COc1cc[c]c(C(=O)OCN(C)C)c1 + hydrogen atom ([H]) | 4.971 |
| C-H | COc1[c]c(C(=O)OCN(C)C)ccc1 + hydrogen atom ([H]) | 4.937 |
| C-H | COc1c[c]cc(C(=O)OCN(C)C)c1 + hydrogen atom ([H]) | 4.893 |
| C-C | COc1c[c]ccc1 + CN(C)CO[C]=O | 4.599 |
| C-O | methoxy radical (C[O]) + CN(C)COC(=O)c1c[c]ccc1 | 4.441 |
| C-O | COc1cccc([C]=O)c1 + CN(C)C[O] | 4.350 |
| C-H | [CH2]Oc1cccc(C(=O)OCN(C)C)c1 + hydrogen atom ([H]) | 4.254 |
| C-H | COc1cccc(C(=O)O[CH]N(C)C)c1 + hydrogen atom ([H]) | 4.179 |
| C-H | [CH2]N(C)COC(=O)c1cccc(OC)c1 + hydrogen atom ([H]) | 4.067 |
| C-O | COc1cccc(C([O])=O)c1 + [CH2]N(C)C | 3.716 |
| C-N | [CH2]OC(=O)c1cccc(OC)c1 + C[N]C | 3.628 |
| C-N | C[N]COC(=O)c1cccc(OC)c1 + methyl radical ([CH3]) | 3.555 |
| C-O | methyl radical ([CH3]) + CN(C)COC(=O)c1cccc([O])c1 | 2.879 |

**CC(=O)Nc1ccc(F)s1**

| bond | radicals formed | enthalpy of homolysis (eV) |
| --- | --- | --- |
| C-F | CC(=O)Nc1cc[c]s1 + fluorine atom ([F]) | 5.364 |
| C-H | CC(=O)Nc1c[c]c(F)s1 + hydrogen atom ([H]) | 5.104 |
| C-H | CC(=O)Nc1[c]cc(F)s1 + hydrogen atom ([H]) | 5.032 |
| C-N | CC([NH])=O + Fc1cc[c]s1 | 4.870 |
| C-H | [CH2]C(=O)Nc1ccc(F)s1 + hydrogen atom ([H]) | 4.231 |
| C-C | methyl radical ([CH3]) + O=[C]Nc1ccc(F)s1 | 3.914 |
| N-H | CC(=O)[N]c1ccc(F)s1 + hydrogen atom ([H]) | 3.590 |
| C-N | acetyl radical (C[C]=O) + [NH]c1ccc(F)s1 | 3.188 |

**CC(=O)CC1CCCO1**

| bond | radicals formed | enthalpy of homolysis (eV) |
| --- | --- | --- |
| C-H | CC(=O)CC1[CH]CCO1 + hydrogen atom ([H]) | 4.259 |
| C-H | CC(=O)CC1C[CH]CO1 + hydrogen atom ([H]) | 4.241 |
| C-H | [CH2]C(=O)CC1CCCO1 + hydrogen atom ([H]) | 4.174 |
| C-H | CC(=O)CC1CC[CH]O1 + hydrogen atom ([H]) | 4.053 |
| C-H | CC(=O)[CH]C1CCCO1 + hydrogen atom ([H]) | 4.033 |
| C-H | CC(=O)C[C]1CCCO1 + hydrogen atom ([H]) | 3.983 |
| C-C | acetyl radical (C[C]=O) + [CH2]C1CCCO1 | 3.691 |
| C-C | methyl radical ([CH3]) + O=[C]CC1CCCO1 | 3.683 |
| C-C | [CH2]C(C)=O + [CH]1CCCO1 | 3.479 |

**NS(=O)(=O)C1(O)OCC(C(=O)O)CCC1CCl**

| bond | radicals formed | enthalpy of homolysis (eV) |
| --- | --- | --- |
| O-H | NS(=O)(=O)C1(O)OCC(C([O])=O)CCC1CCl + hydrogen atom ([H]) | 4.786 |
| C-O | NS(=O)(=O)C1(O)OCC([C]=O)CCC1CCl + hydroxyl radical ([OH]) | 4.705 |
| N-H | [NH]S(=O)(=O)C1(O)OCC(C(=O)O)CCC1CCl + hydrogen atom ([H]) | 4.697 |
| C-H | NS(=O)(=O)C1(O)OCC(C(=O)O)[CH]CC1CCl + hydrogen atom ([H]) | 4.374 |
| C-H | NS(=O)(=O)C1(O)OCC(C(=O)O)C[CH]C1CCl + hydrogen atom ([H]) | 4.320 |
| C-H | NS(=O)(=O)C1(O)O[CH]C(C(=O)O)CCC1CCl + hydrogen atom ([H]) | 4.294 |
| C-H | NS(=O)(=O)C1(O)OCC(C(=O)O)CCC1[CH]Cl + hydrogen atom ([H]) | 4.289 |
| C-O | NS(=O)(=O)[C]1OCC(C(=O)O)CCC1CCl + hydroxyl radical ([OH]) | 4.272 |
| C-H | NS(=O)(=O)C1(O)OCC(C(=O)O)CC[C]1CCl + hydrogen atom ([H]) | 4.160 |
| C-H | NS(=O)(=O)C1(O)OC[C](C(=O)O)CCC1CCl + hydrogen atom ([H]) | 3.978 |
| C-C | NS(=O)(=O)C1(O)OC[CH]CCC1CCl + O=[C]O | 3.939 |
| C-Cl | [CH2]C1CCC(C(=O)O)COC1(O)S(N)(=O)=O + chlorine atom ([Cl]) | 3.737 |
| C-C | NS(=O)(=O)C1(O)[CH]CCC(C(=O)O)CO1 + [CH2]Cl | 3.645 |
| N-S | amino radical ([NH2]) + O=C(O)C1CCC(CCl)C(O)([S](=O)=O)OC1 | 3.165 |
| C-S | N[S](=O)=O + O=C(O)C1CCC(CCl)[C](O)OC1 | 2.957 |

**O=S(=O)(CC(F)(F)F)NCS**

| bond | radicals formed | enthalpy of homolysis (eV) |
| --- | --- | --- |
| C-F | O=S(=O)(C[C](F)F)NCS + fluorine atom ([F]) | 5.446 |
| C-H | O=S(=O)([CH]C(F)(F)F)NCS + hydrogen atom ([H]) | 4.495 |
| N-H | O=S(=O)(CC(F)(F)F)[N]CS + hydrogen atom ([H]) | 4.407 |
| C-C | [CH2]S(=O)(=O)NCS + F[C](F)F | 4.176 |
| C-H | O=S(=O)(CC(F)(F)F)N[CH]S + hydrogen atom ([H]) | 4.021 |
| S-H | O=S(=O)(CC(F)(F)F)NC[S] + hydrogen atom ([H]) | 3.791 |
| C-N | [NH]S(=O)(=O)CC(F)(F)F + [CH2]S | 3.652 |
| N-S | O=[S](=O)CC(F)(F)F + [NH]CS | 3.276 |
| C-S | O=[S](=O)NCS + [CH2]C(F)(F)F | 3.101 |
| C-S | [CH2]NS(=O)(=O)CC(F)(F)F + sulfanyl radical ([SH]) | 3.028 |

**COc1ccc(C(=O)C=CCO)cc1**

| bond | radicals formed | enthalpy of homolysis (eV) |
| --- | --- | --- |
| C-H | COc1[c]cc(C(=O)C=CCO)cc1 + hydrogen atom ([H]) | 4.895 |
| C-H | COc1c[c]c(C(=O)C=CCO)cc1 + hydrogen atom ([H]) | 4.822 |
| C-H | COc1ccc(C(=O)[C]=CCO)cc1 + hydrogen atom ([H]) | 4.636 |
| C-H | COc1ccc(C(=O)C=[C]CO)cc1 + hydrogen atom ([H]) | 4.621 |
| O-H | COc1ccc(C(=O)C=CC[O])cc1 + hydrogen atom ([H]) | 4.572 |
| C-O | methoxy radical (C[O]) + O=C(C=CCO)c1cc[c]cc1 | 4.477 |
| C-C | COc1cc[c]cc1 + O=[C]C=CCO | 4.311 |
| C-C | [CH]=CC(=O)c1ccc(OC)cc1 + [CH2]O | 4.296 |
| C-H | [CH2]Oc1ccc(C(=O)C=CCO)cc1 + hydrogen atom ([H]) | 4.257 |
| C-C | COc1ccc([C]=O)cc1 + [CH]=CCO | 4.165 |
| C-O | [CH2]C=CC(=O)c1ccc(OC)cc1 + hydroxyl radical ([OH]) | 3.313 |
| C-H | COc1ccc(C(=O)C=C[CH]O)cc1 + hydrogen atom ([H]) | 2.906 |
| C-O | methyl radical ([CH3]) + [O]c1ccc(C(=O)C=CCO)cc1 | 2.862 |

**NC(=O)CC(=O)NCBr**

| bond | radicals formed | enthalpy of homolysis (eV) |
| --- | --- | --- |
| N-H | [NH]C(=O)CC(=O)NCBr + hydrogen atom ([H]) | 4.969 |
| N-H | NC(=O)CC(=O)[N]CBr + hydrogen atom ([H]) | 4.814 |
| C-N | amino radical ([NH2]) + O=[C]CC(=O)NCBr | 4.434 |
| C-N | NC(=O)C[C]=O + [NH]CBr | 4.312 |
| C-N | [NH]C(=O)CC(N)=O + [CH2]Br | 4.264 |
| C-H | NC(=O)CC(=O)N[CH]Br + hydrogen atom ([H]) | 4.164 |
| C-H | NC(=O)[CH]C(=O)NCBr + hydrogen atom ([H]) | 4.038 |
| C-C | [CH2]C(N)=O + O=[C]NCBr | 3.830 |
| C-C | N[C]=O + [CH2]C(=O)NCBr | 3.722 |
| C-Br | [CH2]NC(=O)CC(N)=O + bromine atom ([Br]) | 2.784 |

**C=CCC(=O)OCS**

| bond | radicals formed | enthalpy of homolysis (eV) |
| --- | --- | --- |
| C-H | [CH]=CCC(=O)OCS + hydrogen atom ([H]) | 4.833 |
| C-H | C=[C]CC(=O)OCS + hydrogen atom ([H]) | 4.735 |
| C-O | C=CC[C]=O + [O]CS | 4.308 |
| C-H | C=CCC(=O)O[CH]S + hydrogen atom ([H]) | 4.204 |
| C-C | vinyl radical ([CH]=C) + [CH2]C(=O)OCS | 4.174 |
| S-H | C=CCC(=O)OC[S] + hydrogen atom ([H]) | 3.809 |
| C-O | C=CCC([O])=O + [CH2]S | 3.621 |
| C-H | C=C[CH]C(=O)OCS + hydrogen atom ([H]) | 3.530 |
| C-C | allyl radical ([CH2]C=C) + O=[C]OCS | 3.438 |
| C-S | [CH2]OC(=O)CC=C + sulfanyl radical ([SH]) | 3.239 |